**Calculated geometry (gas phase, Å, at the energy minimum)**

15
C4H7NOS2
O 0.68 0.24 2.44
S -0.21 0.94 -1.37
H -1.08 1.44 0.78
N 1.94 1.00 0.72
S -0.39 -1.89 -0.52
H 1.99 1.14 -0.27
C -0.41 -0.79 -1.95
H 2.77 0.94 1.28
H -1.19 -1.05 1.56
C 0.78 0.58 1.28
C -0.47 0.62 0.40
H 0.41 -1.05 -2.60
C -1.23 -0.69 0.53
H -1.35 -0.86 -2.49
H -2.27 -0.58 0.22
SMILES: NC(=O)[C@@H]1CSCS1